Computed enthalpies of isomers (isolated molecules, 298.15 K, ±0.3 kcal/mol)

C13H18BrFNOPS:

isomer,relative enthalpy (kcal/mol)
CP(C)[C@@]1(Br)S[C@H](F)[C@@]1(CN)OCc1ccccc1,0.0
CP(C)[C@@]1(Br)S[C@@H](F)[C@@]1(CN)OCc1ccccc1,1.1
CP(C)[C@@]1(Br)S[C@@H](F)[C@]1(CN)OCc1ccccc1,2.0
CP(C)[C@@]1(Br)S[C@H](F)[C@]1(CN)OCc1ccccc1,4.0

C6H9NO:

isomer,relative enthalpy (kcal/mol)
C=C(N)/C=C/C(C)=O,0.0
C=C(C)C[C@@H](O)C#N,2.5
N=C(CC=O)C1CC1,16.3
C=CCCOCC#N,17.0
C#CCNCC(C)=O,31.0